**Computed reaction enthalpies from bond strengths (gas phase, 298.15 K, bond dissociation enthalpies in kJ/mol, from a machine-learned potential, ±2 kJ/mol)**

O=P(O)(O)Oc1cccc(OC(F)(F)F)c1 + N (ammonia) -> Nc1cccc(OC(F)(F)F)c1 + O=P(O)(O)O (phosphoric acid); broken C-O in O=P(O)(O)Oc1cccc(OC(F)(F)F)c1 444.4, N-H in N (ammonia) 448.6; formed C-N in Nc1cccc(OC(F)(F)F)c1 438.9, O-H in O=P(O)(O)O (phosphoric acid) 479.8; ΔH 893.0 - 918.7 = -25.7 kJ/mol

COC1CCCC1C(C)=O + F (hydrogen fluoride) -> CF (fluoromethane) + CC(=O)C1CCCC1O; broken C-O in COC1CCCC1C(C)=O 347.2, F-H in F (hydrogen fluoride) 570.3; formed C-F in CF (fluoromethane) 461.5, O-H in CC(=O)C1CCCC1O 444.5; ΔH 917.5 - 906.0 = 11.5 kJ/mol